Bond lengths and angles of C#C[C@H](C(=O)CC=O)N(c1nc(F)nc2c(S)snc12)[C@H](O)Br (calculated, isolated molecules, atoms numbered as in the SMILES, hydrogens last)

{"bond": "C1#C2", "length_angstrom": 1.204}
{"bond": "C2-C3", "length_angstrom": 1.464}
{"bond": "C3-C4", "length_angstrom": 1.550}
{"bond": "C4=O5", "length_angstrom": 1.202}
{"bond": "C4-C6", "length_angstrom": 1.506}
{"bond": "C6-C7", "length_angstrom": 1.506}
{"bond": "C7=O8", "length_angstrom": 1.207}
{"bond": "C3-N9", "length_angstrom": 1.464}
{"bond": "N9-C10", "length_angstrom": 1.358}
{"bond": "C10:N11", "length_angstrom": 1.321}
{"bond": "N11:C12", "length_angstrom": 1.341}
{"bond": "C12-F13", "length_angstrom": 1.323}
{"bond": "C12:N14", "length_angstrom": 1.290}
{"bond": "N14:C15", "length_angstrom": 1.364}
{"bond": "C15:C16", "length_angstrom": 1.394}
{"bond": "C16-S17", "length_angstrom": 1.734}
{"bond": "C16:S18", "length_angstrom": 1.693}
{"bond": "S18:N19", "length_angstrom": 1.633}
{"bond": "N19:C20", "length_angstrom": 1.334}
{"bond": "N9-C21", "length_angstrom": 1.449}
{"bond": "C21-O22", "length_angstrom": 1.348}
{"bond": "C21-Br23", "length_angstrom": 2.009}
{"bond": "C20:C10", "length_angstrom": 1.446}
{"bond": "C20:C15", "length_angstrom": 1.417}

{"angle": "C1-C2-C3", "value_degrees": 178.1}
{"angle": "C2-C3-C4", "value_degrees": 114.7}
{"angle": "C2-C3-N9", "value_degrees": 112.8}
{"angle": "C4-C3-N9", "value_degrees": 109.7}
{"angle": "C3-C4-O5", "value_degrees": 119.3}
{"angle": "C3-C4-C6", "value_degrees": 117.6}
{"angle": "O5-C4-C6", "value_degrees": 123.0}
{"angle": "C4-C6-C7", "value_degrees": 111.4}
{"angle": "C6-C7-O8", "value_degrees": 123.6}
{"angle": "C3-N9-C10", "value_degrees": 115.8}
{"angle": "C3-N9-C21", "value_degrees": 116.2}
{"angle": "C10-N9-C21", "value_degrees": 125.6}
{"angle": "N9-C10-N11", "value_degrees": 116.1}
{"angle": "N9-C10-C20", "value_degrees": 126.0}